Conformers (computed, isolated molecules, atoms numbered as in the SMILES, hydrogens last, ±0.1 kcal/mol)

**Nc1ccc(C(=O)O)cc1OC(F)(F)F**

| conformer | shape | relative energy (kcal/mol) |
| --- | --- | --- |
| 1 | H16-N1-C2-C3 162°; C4-C5-C6-O7 -1°; C5-C6-O8-H20 -180°; C9-C10-O11-C12 -81°; C10-O11-C12-F13 -58° | 0.00 |
| 2 | H16-N1-C2-C3 -24°; C4-C5-C6-O7 179°; C5-C6-O8-H20 180°; C9-C10-O11-C12 80°; C10-O11-C12-F13 177° | 0.09 |
| 3 | H16-N1-C2-C3 162°; C4-C5-C6-O7 180°; C5-C6-O8-H20 180°; C9-C10-O11-C12 12°; C10-O11-C12-F13 55° | 0.63 |
| 4 | H16-N1-C2-C3 -162°; C4-C5-C6-O7 0°; C5-C6-O8-H20 -180°; C9-C10-O11-C12 -12°; C10-O11-C12-F13 67° | 0.64 |
| 5 | H16-N1-C2-C3 161°; C4-C5-C6-O7 2°; C5-C6-O8-H20 -180°; C9-C10-O11-C12 94°; C10-O11-C12-F13 -132° | 1.95 |

**CC(=O)NC/C=C/c1cccc(C)c1**

| conformer | shape | relative energy (kcal/mol) |
| --- | --- | --- |
| 1 | C1-C2-N4-C5 -176°; C2-N4-C5-C6 87°; N4-C5-C6-C7 121°; C6-C7-C8-C9 176° | 0.00 |
| 2 | C1-C2-N4-C5 -173°; C2-N4-C5-C6 87°; N4-C5-C6-C7 120°; C6-C7-C8-C9 -5° | 0.07 |
| 3 | C1-C2-N4-C5 -175°; C2-N4-C5-C6 90°; N4-C5-C6-C7 119°; C6-C7-C8-C9 3° | 0.08 |
| 4 | C1-C2-N4-C5 -178°; C2-N4-C5-C6 111°; N4-C5-C6-C7 119°; C6-C7-C8-C9 -5° | 0.12 |
| 5 | C1-C2-N4-C5 177°; C2-N4-C5-C6 135°; N4-C5-C6-C7 119°; C6-C7-C8-C9 -8° | 0.16 |

**C#C[C@@H]1C[C@@H](C(C)=O)C[C@@H](N(O)[Si](C)(C)C)C[C@H]1N(C)C**

| conformer | shape | relative energy (kcal/mol) |
| --- | --- | --- |
| 1 | C4-C5-C6-C7 -58°; C9-C10-N11-O12 65°; C10-N11-O12-H33 -104°; C10-N11-Si13-C14 -79°; C17-C18-N19-C20 53° | 0.00 |
| 2 | C4-C5-C6-C7 63°; C9-C10-N11-O12 -162°; C10-N11-O12-H33 106°; C10-N11-Si13-C14 -170°; C17-C18-N19-C20 49° | 0.09 |
| 3 | C4-C5-C6-C7 -88°; C9-C10-N11-O12 -65°; C10-N11-O12-H33 -107°; C10-N11-Si13-C14 172°; C17-C18-N19-C20 -67° | 0.64 |
| 4 | C4-C5-C6-C7 82°; C9-C10-N11-O12 56°; C10-N11-O12-H33 108°; C10-N11-Si13-C14 77°; C17-C18-N19-C20 -74° | 1.07 |
| 5 | C4-C5-C6-C7 -149°; C9-C10-N11-O12 67°; C10-N11-O12-H33 -106°; C10-N11-Si13-C14 161°; C17-C18-N19-C20 -156° | 1.49 |

**C#C[C@@H]1C[C@@H](C(C)=O)C[C@H](N(O)[Si](C)(C)C)C[C@@H]1N(C)C**

| conformer | shape | relative energy (kcal/mol) |
| --- | --- | --- |
| 1 | C4-C5-C6-C7 -85°; C9-C10-N11-O12 -56°; C10-N11-O12-H33 -107°; C10-N11-Si13-C14 43°; C17-C18-N19-C20 -67° | 0.00 |
| 2 | C4-C5-C6-C7 -4°; C9-C10-N11-O12 57°; C10-N11-O12-H33 -94°; C10-N11-Si13-C14 63°; C17-C18-N19-C20 -51°; hydrogen bond O12-H···O8 2.13 Å | 0.55 |
| 3 | C4-C5-C6-C7 -172°; C9-C10-N11-O12 69°; C10-N11-O12-H33 -119°; C10-N11-Si13-C14 -173°; C17-C18-N19-C20 -54° | 0.76 |
| 4 | C4-C5-C6-C7 -169°; C9-C10-N11-O12 61°; C10-N11-O12-H33 105°; C10-N11-Si13-C14 -177°; C17-C18-N19-C20 77° | 1.11 |
| 5 | C4-C5-C6-C7 -156°; C9-C10-N11-O12 -180°; C10-N11-O12-H33 95°; C10-N11-Si13-C14 52°; C17-C18-N19-C20 58°; hydrogen bond O12-H···N19 1.88 Å | 1.82 |

**CC(=O)C/C=N/OC(=O)CCl**

| conformer | shape | relative energy (kcal/mol) |
| --- | --- | --- |
| 1 | C1-C2-C4-C5 -169°; C2-C4-C5-N6 127°; C5-N6-O7-C8 179°; N6-O7-C8-O9 2°; O7-C8-C10-Cl11 -177° | 0.00 |
| 2 | C1-C2-C4-C5 -172°; C2-C4-C5-N6 127°; C5-N6-O7-C8 -179°; N6-O7-C8-O9 -1°; O7-C8-C10-Cl11 -61° | 0.03 |
| 3 | C1-C2-C4-C5 -175°; C2-C4-C5-N6 124°; C5-N6-O7-C8 177°; N6-O7-C8-O9 179°; O7-C8-C10-Cl11 -180° | 0.18 |
| 4 | C1-C2-C4-C5 178°; C2-C4-C5-N6 124°; C5-N6-O7-C8 -175°; N6-O7-C8-O9 -175°; O7-C8-C10-Cl11 73° | 0.44 |
| 5 | C1-C2-C4-C5 -169°; C2-C4-C5-N6 128°; C5-N6-O7-C8 173°; N6-O7-C8-O9 174°; O7-C8-C10-Cl11 -71° | 0.49 |

**CC(=O)C/C=N\OC(=O)CCl**

| conformer | shape | relative energy (kcal/mol) |
| --- | --- | --- |
| 1 | C1-C2-C4-C5 179°; C2-C4-C5-N6 179°; C5-N6-O7-C8 -180°; N6-O7-C8-O9 180°; O7-C8-C10-Cl11 -180° | 0.00 |
| 2 | C1-C2-C4-C5 -179°; C2-C4-C5-N6 179°; C5-N6-O7-C8 -174°; N6-O7-C8-O9 -172°; O7-C8-C10-Cl11 72° | 0.50 |
| 3 | C1-C2-C4-C5 -149°; C2-C4-C5-N6 66°; C5-N6-O7-C8 -173°; N6-O7-C8-O9 -178°; O7-C8-C10-Cl11 179° | 0.82 |
| 4 | C1-C2-C4-C5 -72°; C2-C4-C5-N6 94°; C5-N6-O7-C8 -169°; N6-O7-C8-O9 -171°; O7-C8-C10-Cl11 70° | 1.14 |